# Computed isomers of C14H16O (isolated molecules, 298.15 K, machine-learned potential, ±0.011 eV)

{"isomer": "CC(=O)/C=C(/c1ccc(C)cc1)C1CC1", "enthalpy_above_the_lowest_of_these_ev": 0.009}
{"isomer": "CC(=O)/C=C(\\c1ccc(C)cc1)C1CC1", "enthalpy_above_the_lowest_of_these_ev": 0.000}